Computed forces (±0.009 eV/Å), one bond to hydrogen stretched or pressed. Atoms in the order of the SMILES, hydrogens last

| molecule | bond | relaxed length (Å) | length (Å) | force on H, away from its neighbour (eV/Å) | energy above the relaxed shape (eV) |
| --- | --- | --- | --- | --- | --- |
| Cc1ccc([C@@H]2CC[C@H](Cl)C2)cc1 | C1–H15 | 1.088 | 1.197 | -2.645 | 0.159 |
| NCC(=O)O/N=C\C1CCC1 | C8–H17 | 1.090 | 1.417 | -4.374 | 0.973 |